**Enthalpies of isomers (calculated, gas phase, 298.15 K)**

**C7H8N2O3 (±2 kJ/mol)**

| isomer | enthalpy above the lowest of these (kJ/mol) |
| --- | --- |
| COCc1ccnc(C(=O)O)n1 | 0.0 |
| COC(=O)c1nccc(OC)n1 | 7.4 |
| C/N=C(/C[N+](=O)[O-])c1ccco1 | 354.0 |

**C9H12O (±0.8 kJ/mol)**

| isomer | enthalpy above the lowest of these (kJ/mol) |
| --- | --- |
| C#CC/C=C/C=C/COC | 0.0 |
| C#CC/C=C/C=C\COC | 5.4 |
| C#CC/C=C\C=C/COC | 15.5 |
| C#CC/C=C\C=C\COC | 7.1 |